Enthalpies of isomers (calculated, gas phase, 298.15 K)

**C9H18BClO4S2 (±0.3 kcal/mol)**

| isomer | ΔH relative to the lowest isomer listed (kcal/mol) |
| --- | --- |
| C[C@H](CS)[C@@]1(Cl)SCC[C@@]1(CO)OCB(O)O | 1.8 |
| C[C@H](CS)[C@]1(Cl)SCC[C@]1(CO)OCB(O)O | 1.3 |
| C[C@H](CS)[C@]1(Cl)SCC[C@@]1(CO)OCB(O)O | 1.2 |
| C[C@H](CS)[C@@]1(Cl)SCC[C@]1(CO)OCB(O)O | 0.0 |

**C6H13N3O3S (±0.6 kcal/mol)**

| isomer | ΔH relative to the lowest isomer listed (kcal/mol) |
| --- | --- |
| NS(=O)(=O)[C@H]1OCN[C@H]2CCN[C@@H]12 | 29.2 |
| CC(=O)NCNC(=O)[C@H](N)[S@@](C)=O | 6.3 |
| NC(=O)[C@H]1CCN[C@@H]1CS(N)(=O)=O | 1.2 |
| NC(=O)[C@H]1CCCN[C@@H]1S(N)(=O)=O | 0.0 |

**C7H6ClF3N2S (±0.2 kcal/mol)**

| isomer | ΔH relative to the lowest isomer listed (kcal/mol) |
| --- | --- |
| FC(F)(F)[C@H]1CCc2snnc2[C@H]1Cl | 0.6 |
| FC(F)(F)[C@H]1CCc2snnc2[C@@H]1Cl | 0.0 |

**C16H20Br2N4OS (±0.3 kcal/mol)**

| isomer | ΔH relative to the lowest isomer listed (kcal/mol) |
| --- | --- |
| BrC1(Br)CCC[C@H]2CCCC[C@H]2C[C@@H]1Oc1nncc2snnc12 | 6.6 |
| BrC1(Br)CCC[C@H]2CCCC[C@@H]2C[C@@H]1Oc1nncc2snnc12 | 0.5 |
| BrC1(Br)CCC[C@H]2CCCC[C@@H]2C[C@H]1Oc1nncc2snnc12 | 0.0 |
| BrC1(Br)CCC[C@H]2CCCC[C@H]2C[C@H]1Oc1nncc2snnc12 | 0.0 |

**C9H12N2 (±0.5 kcal/mol)**

| isomer | ΔH relative to the lowest isomer listed (kcal/mol) |
| --- | --- |
| CC(C)(C)C#Cn1ccnc1 | 45.0 |
| CN(C)c1cncc2c1CC2 | 37.1 |
| c1ccc2c(c1)NCCCN2 | 3.7 |
| N[C@H]1CNCc2ccccc21 | 0.9 |
| c1cnc2c(c1)NCCCC2 | 0.0 |

**C10H14BN3O3 (±0.3 kcal/mol)**

| isomer | ΔH relative to the lowest isomer listed (kcal/mol) |
| --- | --- |
| CC(=O)N[C@H]1N[C@@H]1B(O)OCc1cccnc1 | 2.3 |
| CC(=O)N[C@H]1N[C@H]1B(O)OCc1cccnc1 | 0.0 |